# Effects of one substituent, calculated (isolated molecules, 298.15 K, machine-learned potential, ±0.5 kcal/mol)

## Bond dissociation enthalpy

substituent: molecule | product | bond dissociation enthalpy (kcal/mol)
dimethylamino: CN(C)CC(O)CS(C)(=O)=O | CN(C)CC([O])CS(C)(=O)=O + [H] | 105.2
hydroxy: CS(=O)(=O)CC(O)CO | CS(=O)(=O)CC([O])CO + [H] | 107.6
ethyl: CCCC(O)CS(C)(=O)=O | CCCC([O])CS(C)(=O)=O + [H] | 107.9
methyl: CCC(O)CS(C)(=O)=O | CCC([O])CS(C)(=O)=O + [H] | 108.2
isopropyl: CC(C)CC(O)CS(C)(=O)=O | CC(C)CC([O])CS(C)(=O)=O + [H] | 108.3
H: CC(O)CS(C)(=O)=O | CC([O])CS(C)(=O)=O + [H] | 108.5
amino: CS(=O)(=O)CC(O)CN | CS(=O)(=O)CC([O])CN + [H] | 108.6
phenyl: CS(=O)(=O)CC(O)Cc1ccccc1 | CS(=O)(=O)CC([O])Cc1ccccc1 + [H] | 108.8
methoxy: COCC(O)CS(C)(=O)=O | COCC([O])CS(C)(=O)=O + [H] | 108.8
carbamoyl: CS(=O)(=O)CC(O)CC(N)=O | CS(=O)(=O)CC([O])CC(N)=O + [H] | 109.1
mercapto: CS(=O)(=O)CC(O)CS | CS(=O)(=O)CC([O])CS + [H] | 109.2
ethynyl: C#CCC(O)CS(C)(=O)=O | C#CCC([O])CS(C)(=O)=O + [H] | 110.0
methoxycarbonyl: COC(=O)CC(O)CS(C)(=O)=O | COC(=O)CC([O])CS(C)(=O)=O + [H] | 110.0
carboxy: CS(=O)(=O)CC(O)CC(=O)O | CS(=O)(=O)CC([O])CC(=O)O + [H] | 110.1
fluoro: CS(=O)(=O)CC(O)CF | CS(=O)(=O)CC([O])CF + [H] | 110.5
aminomethyl: CS(=O)(=O)CC(O)CCN | CS(=O)(=O)CC([O])CCN + [H] | 110.5
acetamido: CC(=O)NCC(O)CS(C)(=O)=O | CC(=O)NCC([O])CS(C)(=O)=O + [H] | 110.5
methylsulfonyl: CS(=O)(=O)CC(O)CS(C)(=O)=O | CS(=O)(=O)CC([O])CS(C)(=O)=O + [H] | 110.6
cyano: CS(=O)(=O)CC(O)CC#N | CS(=O)(=O)CC([O])CC#N + [H] | 110.6
chloro: CS(=O)(=O)CC(O)CCl | CS(=O)(=O)CC([O])CCl + [H] | 110.7

2-furyl: NC(O)Cc1ccco1 | N[CH]O + [CH2]c1ccco1 | 73.1
2-thienyl: NC(O)Cc1cccs1 | N[CH]O + [CH2]c1cccs1 | 73.7
4-fluorophenyl: NC(O)Cc1ccc(F)cc1 | N[CH]O + [CH2]c1ccc(F)cc1 | 76.0
phenyl: NC(O)Cc1ccccc1 | N[CH]O + [CH2]c1ccccc1 | 76.1
4-pyridyl: NC(O)Cc1ccncc1 | N[CH]O + [CH2]c1ccncc1 | 76.5
methylthio: CSCC(N)O | [CH2]SC + N[CH]O | 80.8
formyl: NC(O)CC=O | N[CH]O + [CH2]C=O | 81.9
amino: NCC(N)O | [CH2]N + N[CH]O | 82.2
acetyl: CC(=O)CC(N)O | [CH2]C(C)=O + N[CH]O | 83.8
silyl: NC(O)C[SiH3] | N[CH]O + [CH2][SiH3] | 84.4
methoxy: COCC(N)O | [CH2]OC + N[CH]O | 85.3
hydroxy: NC(O)CO | N[CH]O + [CH2]O | 85.4
carboxy: NC(O)CC(=O)O | N[CH]O + [CH2]C(=O)O | 85.4
methoxycarbonyl: COC(=O)CC(N)O | [CH2]C(=O)OC + N[CH]O | 85.5
ethyl: CCCC(N)O | [CH2]CC + N[CH]O | 86.3
chloro: NC(O)CCl | N[CH]O + [CH2]Cl | 86.9
dihydroxyboryl: NC(O)CB(O)O | N[CH]O + [CH2]B(O)O | 87.2
H: CC(N)O | [CH3] + N[CH]O | 87.2
acetoxy: CC(=O)OCC(N)O | [CH2]OC(C)=O + N[CH]O | 87.4
difluoromethyl: NC(O)CC(F)F | N[CH]O + [CH2]C(F)F | 89.5

## Loss of hydrogen from the alcohol

substituent: molecule | product | reaction enthalpy (kcal/mol)
amino: NC(O)C(=O)OC[N+](=O)[O-] | NC(=O)C(=O)OC[N+](=O)[O-] + [H][H] | 5.0
hydroxy: O=C(OC[N+](=O)[O-])C(O)O | O=C(O)C(=O)OC[N+](=O)[O-] + [H][H] | 8.4
methoxy: COC(O)C(=O)OC[N+](=O)[O-] | COC(=O)C(=O)OC[N+](=O)[O-] + [H][H] | 9.2
acetamido: CC(=O)NC(O)C(=O)OC[N+](=O)[O-] | CC(=O)NC(=O)C(=O)OC[N+](=O)[O-] + [H][H] | 15.8
mercapto: O=C(OC[N+](=O)[O-])C(O)S | O=C(S)C(=O)OC[N+](=O)[O-] + [H][H] | 16.2
fluoro: O=C(OC[N+](=O)[O-])C(O)F | O=C(F)C(=O)OC[N+](=O)[O-] + [H][H] | 17.3
cyclopropyl: O=C(OC[N+](=O)[O-])C(O)C1CC1 | O=C(OC[N+](=O)[O-])C(=O)C1CC1 + [H][H] | 19.4
chloro: O=C(OC[N+](=O)[O-])C(O)Cl | O=C(Cl)C(=O)OC[N+](=O)[O-] + [H][H] | 20.8
ethyl: CCC(O)C(=O)OC[N+](=O)[O-] | CCC(=O)C(=O)OC[N+](=O)[O-] + [H][H] | 21.9
bromo: O=C(OC[N+](=O)[O-])C(O)Br | O=C(Br)C(=O)OC[N+](=O)[O-] + [H][H] | 22.0
isopropyl: CC(C)C(O)C(=O)OC[N+](=O)[O-] | CC(C)C(=O)C(=O)OC[N+](=O)[O-] + [H][H] | 22.4
benzyl: O=C(OC[N+](=O)[O-])C(O)Cc1ccccc1 | O=C(Cc1ccccc1)C(=O)OC[N+](=O)[O-] + [H][H] | 22.9
ethynyl: C#CC(O)C(=O)OC[N+](=O)[O-] | C#CC(=O)C(=O)OC[N+](=O)[O-] + [H][H] | 23.0
aminomethyl: NCC(O)C(=O)OC[N+](=O)[O-] | NCC(=O)C(=O)OC[N+](=O)[O-] + [H][H] | 24.5
H: O=C(CO)OC[N+](=O)[O-] | O=CC(=O)OC[N+](=O)[O-] + [H][H] | 26.9
carbamoyl: NC(=O)C(O)C(=O)OC[N+](=O)[O-] | NC(=O)C(=O)C(=O)OC[N+](=O)[O-] + [H][H] | 28.6
carboxy: O=C(O)C(O)C(=O)OC[N+](=O)[O-] | O=C(O)C(=O)C(=O)OC[N+](=O)[O-] + [H][H] | 29.7
acetyl: CC(=O)C(O)C(=O)OC[N+](=O)[O-] | CC(=O)C(=O)C(=O)OC[N+](=O)[O-] + [H][H] | 29.7
formyl: O=CC(O)C(=O)OC[N+](=O)[O-] | O=CC(=O)C(=O)OC[N+](=O)[O-] + [H][H] | 29.9
trifluoromethyl: O=C(OC[N+](=O)[O-])C(O)C(F)(F)F | O=C(OC[N+](=O)[O-])C(=O)C(F)(F)F + [H][H] | 31.3